Relaxed molecules: calculated positions (Å); atoms in no particular order

29
C10H16O3
H 2.821 -0.515 0.570
H -2.841 1.920 2.981
C 0.583 0.100 -0.986
H 4.013 -0.051 -0.643
O -1.498 1.082 1.738
C -3.030 -1.248 2.318
C -2.864 1.339 2.062
H 0.827 0.703 1.040
O -2.171 0.536 -0.337
H 1.918 -2.280 -1.032
O -4.882 0.244 2.533
H -2.706 -1.490 1.305
C 2.003 -0.140 -1.408
C 3.000 0.134 -0.288
H 2.229 1.826 -2.309
H -3.345 1.917 1.276
H -3.734 -1.995 2.667
C 2.301 0.778 -2.599
C -3.703 0.094 2.315
H -0.175 -0.072 -1.745
C -1.280 0.697 0.461
H -2.144 -1.229 2.951
H 1.417 -1.818 -2.662
H 3.308 0.590 -2.971
H 3.129 -1.796 -2.227
H 2.945 1.170 0.046
C 0.160 0.503 0.215
H 1.599 0.599 -3.413
C 2.121 -1.600 -1.859

Bonds of each atom but hydrogen, with their lengths:
C3: C13 1.501, H20 1.086, C27 1.336
O5: C7 1.427, C21 1.351
C6: H12 1.091, H17 1.084, C19 1.501, H22 1.089
C7: H2 1.087, O5 1.427, H16 1.088, C19 1.522
O9: C21 1.207
O11: C19 1.208
C13: C3 1.501, C14 1.524, C18 1.533, C29 1.533
C14: H1 1.091, H4 1.089, C13 1.524, H26 1.090
C18: C13 1.533, H15 1.090, H24 1.090, H28 1.090
C19: C6 1.501, C7 1.522, O11 1.208
C21: O5 1.351, O9 1.207, C27 1.474
C27: C3 1.336, H8 1.080, C21 1.474
C29: H10 1.090, C13 1.533, H23 1.090, H25 1.091

Double bonds: C3=C27, O9=C21, O11=C19

SMILES: CC(=O)COC(=O)/C=C/C(C)(C)C

Atoms in the order of the SMILES: C6, C19, O11, C7, O5, C21, O9, C27, C3, C13, C29, C14, C18


20
C5H7F3N2O2S
C -0.922 0.054 -0.482
H -0.278 0.044 1.606
H 3.381 -0.772 0.754
H 1.902 -1.626 0.234
H 0.060 1.170 -1.849
H -0.407 1.647 0.852
C -0.468 -1.314 -0.838
F -2.492 -0.978 0.963
C -0.107 0.612 0.692
C -2.384 -0.073 -0.010
O 2.128 1.664 1.425
F -3.163 -0.456 -1.019
N -0.901 0.981 -1.589
C 2.305 -0.863 0.892
H 2.076 -1.060 1.935
F -2.839 1.083 0.453
S 1.666 0.721 0.456
N -0.086 -2.362 -1.146
O 1.915 0.936 -0.944
H -1.387 0.595 -2.388

Bonds of each atom but hydrogen, with their lengths:
C1: C7 1.485, C9 1.534, C10 1.542, N13 1.444
C7: C1 1.485, N18 1.157
F8: C10 1.333
C9: C1 1.534, H2 1.090, H6 1.089, S17 1.792
C10: C1 1.542, F8 1.333, F12 1.331, F16 1.326
O11: S17 1.429
F12: C10 1.331
N13: C1 1.444, H5 1.013, H20 1.012
C14: H3 1.089, H4 1.085, H15 1.086, S17 1.763
F16: C10 1.326
S17: C9 1.792, O11 1.429, C14 1.763, O19 1.438
N18: C7 1.157
O19: S17 1.438

Double bonds: O11=S17, S17=O19
Triple bond: C7#N18

SMILES: CS(=O)(=O)C[C@@](N)(C#N)C(F)(F)F

Atoms in the order of the SMILES: C14, S17, O11, O19, C9, C1, N13, C7, N18, C10, F16, F12, F8


16
C6H6O4
H 0.391 -2.753 1.578
O -0.314 -0.603 0.054
C -0.180 0.729 -0.187
C 1.107 1.126 -0.002
C -1.343 1.507 -0.583
C 1.820 -0.044 0.380
H 1.476 2.128 -0.128
O -3.568 1.577 -1.056
H 2.045 -2.758 0.952
H 0.684 -3.110 -0.122
C 0.915 -1.063 0.401
O -1.336 2.694 -0.818
H 2.868 -0.127 0.613
H -3.120 2.445 -1.137
C 1.014 -2.504 0.720
O -2.456 0.755 -0.663

Bonds of each atom but hydrogen, with their lengths:
O2: C3 1.360, C11 1.357
C3: O2 1.360, C4 1.359, C5 1.454
C4: C3 1.359, C6 1.422, H7 1.075
C5: C3 1.454, O12 1.210, O16 1.346
C6: C4 1.422, C11 1.363, H13 1.077
O8: H14 0.980, O16 1.438
C11: O2 1.357, C6 1.363, C15 1.479
O12: C5 1.210
C15: H1 1.089, H9 1.087, H10 1.089, C11 1.479
O16: C5 1.346, O8 1.438

Double bond: C5=O12
Aromatic bonds: O2:C3, O2:C11, C3:C4, C4:C6, C6:C11

SMILES: Cc1ccc(C(=O)OO)o1

Atoms in the order of the SMILES: C15, C11, C6, C4, C3, C5, O12, O16, O8, O2